Calculated electron affinities of radicals (isolated molecules, 298.15 K, machine-learned potential, ±0.5 kcal/mol)

radical	anion	electron affinity (kcal/mol)
CCCN(C)C(=O)[CH]C1CC1	CCCN(C)C(=O)[CH-]C1CC1	32.0